Distorted molecules: computed positions (Å) and forces (eV/Å, ±0.009); atoms in the order of the SMILES, hydrogens last

**OC[C@@H](Cl)COc1ccccc1**

Energy above the relaxed shape: 0.418 eV

atom x y z Fx Fy Fz
O1 -0.390 -0.166 4.430 0.540 -0.034 -0.554
C2 -0.319 0.233 3.061 0.658 0.501 1.014
C3 -1.292 -0.500 2.192 0.323 0.256 -0.266
Cl4 -2.951 -0.098 2.728 0.067 -0.141 -0.192
C5 -1.114 -0.099 0.752 -2.009 0.166 -0.765
O6 0.170 -0.485 0.336 -0.638 0.113 -0.139
C7 0.458 -0.204 -0.965 3.169 -0.980 0.121
C8 1.808 -0.578 -1.338 -2.441 1.003 -1.058
C9 2.226 -0.324 -2.649 1.570 -1.221 2.508
C10 1.438 0.295 -3.556 -0.772 0.078 0.268
C11 0.187 0.652 -3.152 -2.266 1.004 -1.670
C12 -0.333 0.404 -1.899 -1.391 0.556 0.928
H13 -1.266 0.019 4.758 -0.369 0.120 -0.009
H14 0.710 0.034 2.732 -0.366 -0.186 0.091
H15 -0.452 1.328 2.969 -0.207 -0.396 -0.046
H16 -1.150 -1.565 2.246 -0.126 -0.411 0.397
H17 -1.286 0.986 0.652 0.330 -0.159 0.001
H18 -1.954 -0.577 0.148 1.159 0.299 0.490
H19 2.412 -1.071 -0.630 0.616 -0.388 0.638
H20 3.235 -0.634 -2.868 0.091 0.009 -0.336
H21 1.778 0.422 -4.529 0.367 0.437 -1.526
H22 -0.538 1.115 -3.863 0.902 -0.317 0.486
H23 -1.353 0.744 -1.634 0.791 -0.310 -0.381

Bond to hydrogen, length, relaxed length, force on H away from its neighbour:
O1–H13 0.954 0.961 0.359
C2–H14 1.098 1.087 -0.336
C2–H15 1.107 1.095 -0.363
C3–H16 1.076 1.087 0.410
C5–H17 1.103 1.095 -0.208
C5–H18 1.140 1.091 -1.239
C8–H19 1.053 1.081 0.964
C9–H20 1.078 1.080 0.151
C10–H21 1.038 1.080 1.603
C11–H22 1.116 1.081 -1.027
C12–H23 1.107 1.080 -0.915

**C[S@@](=O)[C@@H](N)C(=O)NCc1ccco1**

Energy above the relaxed shape: 7.601 eV

atom x y z Fx Fy Fz
C1 4.119 1.230 -0.897 -6.175 -3.582 -3.890
S2 2.845 0.291 0.194 2.668 2.950 2.844
O3 2.390 1.542 1.024 -0.658 -2.121 -1.023
C4 1.523 -0.231 -0.979 2.178 5.466 1.301
N5 2.205 -0.968 -1.906 -1.895 -7.603 8.686
C6 0.516 -0.836 -0.157 -3.016 -0.232 3.434
O7 0.058 -1.866 -0.574 -0.790 -1.640 -0.082
N8 0.052 -0.225 1.103 9.405 2.369 -7.654
C9 -0.949 -0.830 1.727 -2.364 3.156 2.929
C10 -2.131 -0.264 1.232 -12.603 0.946 -5.882
C11 -3.226 -0.837 0.356 1.224 3.349 1.296
C12 -4.376 0.242 0.037 8.395 0.877 7.165
C13 -3.968 1.381 0.957 1.568 -8.446 -4.420
O14 -2.774 1.057 1.561 1.491 -0.038 0.983
H15 4.236 0.224 -1.648 0.135 3.350 1.194
H16 5.014 1.455 -0.447 1.550 0.718 1.404
H17 3.303 2.088 -1.257 2.916 -1.935 0.583
H18 1.233 0.812 -1.178 -0.525 -0.274 -1.053
H19 2.245 -0.663 -2.711 0.359 4.004 -9.935
H20 1.669 -1.895 -1.882 1.282 1.301 -0.494
H21 0.628 0.725 1.103 -1.951 -1.836 1.717
H22 -0.989 -1.842 1.655 0.173 -2.866 0.094
H23 -1.042 -0.378 2.674 0.912 -0.614 2.397
H24 -3.137 -1.881 0.040 -0.273 0.586 -0.301
H25 -5.138 0.144 -0.582 -3.310 -0.394 -2.444
H26 -4.610 2.131 1.195 -0.693 2.509 1.150

Bond to hydrogen, length, relaxed length, force on H away from its neighbour:
C1–H15 1.261 1.086 -3.372
C1–H16 1.027 1.086 2.124
C1–H17 1.238 1.089 -3.434
C4–H18 1.101 1.093 0.069
N5–H19 0.862 1.008 10.714
N5–H20 1.071 1.015 -1.779
N8–H21 1.111 1.013 -2.581
C9–H22 1.015 1.087 2.843
C9–H23 1.053 1.088 1.811
C11–H24 1.094 1.076 -0.494
C12–H25 0.987 1.075 4.129
C13–H26 1.016 1.073 2.561